Enthalpies of isomers of C13H22F3N3O2 (calculated, isolated molecules, 298.15 K, ±0.3 kcal/mol):

isomer: relative enthalpy (kcal/mol)
OCNN[C@@H]1CC[C@@H]2[C@H]3CCC[C@H]3[C@@H](OC(F)(F)F)N[C@@H]21: 0.0
OCNN[C@@H]1CC[C@@H]2[C@@H]3CCC[C@H]3[C@@H](OC(F)(F)F)N[C@@H]21: 0.3
OCNN[C@@H]1CC[C@@H]2[C@H]3CCC[C@@H]3[C@@H](OC(F)(F)F)N[C@H]21: 2.2
OCNN[C@@H]1CC[C@@H]2[C@@H]3CCC[C@H]3[C@@H](OC(F)(F)F)N[C@H]21: 7.6